Vibrations, computed (gas phase, harmonic)

C[C@](NC(=O)[C@@H]1CCCNC1)(c1nnn(CO)n1)c1ncco1, C13H19N7O3

Frequencies (harmonic, cm-1): 15, 23, 35, 41, 49, 56, 66, 86, 120, 122, 167, 194, 201, 217, 237, 244, 259, 294, 305, 318, 320, 372, 378, 386, 427, 449, 461, 478, 525, 543, 568, 620, 626, 703, 727, 750, 761, 768, 778, 789, 797, 821, 861, 873, 874, 897, 928, 930, 956, 973, 980, 990, 1000, 1044, 1044, 1060, 1075, 1102, 1110, 1115, 1129, 1134, 1141, 1158, 1172, 1172, 1182, 1195, 1209, 1230, 1239, 1257, 1292, 1306, 1318, 1350, 1355, 1358, 1364, 1384, 1393, 1394, 1397, 1409, 1414, 1420, 1433, 1438, 1483, 1488, 1491, 1492, 1499, 1503, 1506, 1507, 1524, 1542, 1568, 1615, 1735, 3014, 3016, 3028, 3037, 3040, 3061, 3073, 3088, 3091, 3092, 3094, 3150, 3169, 3181, 3280, 3312, 3505, 3598, 3831
Zero-point energy: 901.8 kJ/mol
Entropy at 298.15 K (vibrations below 60 cm^-1 counted as 60): 637.3 J/(mol K)
Rotational constants (GHz): 0.331, 0.178, 0.142

C[C@H](NC(=O)COC(F)(F)F)OCC(C)(C)c1cnn[nH]1, C11H17F3N4O3

Frequencies (harmonic, cm-1): 12, 20, 40, 54, 60, 81, 96, 109, 113, 135, 146, 180, 193, 203, 234, 239, 251, 264, 280, 311, 334, 363, 366, 403, 438, 454, 465, 500, 523, 580, 585, 601, 624, 633, 648, 653, 691, 713, 723, 762, 848, 868, 882, 905, 921, 941, 963, 994, 1002, 1009, 1036, 1051, 1052, 1085, 1100, 1108, 1130, 1137, 1155, 1178, 1197, 1206, 1210, 1250, 1260, 1266, 1279, 1302, 1313, 1322, 1358, 1383, 1390, 1398, 1409, 1410, 1417, 1428, 1433, 1462, 1491, 1492, 1495, 1497, 1503, 1508, 1510, 1521, 1578, 1616, 1734, 3031, 3040, 3047, 3052, 3081, 3099, 3109, 3115, 3115, 3123, 3132, 3138, 3142, 3155, 3279, 3517, 3611
Zero-point energy: 788.8 kJ/mol
Entropy at 298.15 K (vibrations below 60 cm^-1 counted as 60): 630.6 J/(mol K)
Rotational constants (GHz): 0.629, 0.131, 0.128

C[C@H](NC(=O)Nc1cocc1CCO)Oc1nonc1C(F)(F)F, C12H13F3N4O5

Frequencies (harmonic, cm-1): 11, 15, 23, 30, 40, 62, 79, 87, 100, 115, 149, 153, 169, 188, 198, 215, 274, 276, 281, 307, 316, 319, 357, 368, 401, 409, 440, 457, 490, 514, 539, 574, 586, 609, 617, 624, 638, 673, 698, 735, 762, 774, 775, 785, 790, 805, 825, 866, 869, 901, 908, 955, 957, 973, 1012, 1025, 1036, 1076, 1087, 1088, 1139, 1160, 1180, 1192, 1202, 1209, 1236, 1239, 1248, 1266, 1285, 1330, 1360, 1380, 1387, 1394, 1408, 1413, 1415, 1433, 1465, 1472, 1491, 1507, 1514, 1566, 1579, 1587, 1632, 1643, 1673, 1780, 3017, 3050, 3069, 3076, 3085, 3122, 3148, 3188, 3272, 3331, 3492, 3602, 3837
Zero-point energy: 708.7 kJ/mol
Entropy at 298.15 K (vibrations below 60 cm^-1 counted as 60): 658.8 J/(mol K)
Rotational constants (GHz): 0.362, 0.119, 0.115

C[C@H](NC(=O)c1c[nH]cn1)N[C@H]1CC[C@H](C#N)SC1, C12H17N5OS

Frequencies (harmonic, cm-1): 10, 19, 49, 65, 78, 101, 122, 128, 166, 182, 211, 217, 237, 259, 283, 315, 332, 364, 382, 426, 442, 501, 507, 529, 551, 557, 572, 593, 641, 650, 679, 715, 729, 757, 775, 816, 828, 835, 850, 863, 883, 900, 945, 947, 955, 984, 991, 1025, 1049, 1084, 1107, 1116, 1123, 1132, 1145, 1167, 1188, 1206, 1222, 1250, 1261, 1274, 1292, 1315, 1324, 1334, 1357, 1362, 1365, 1380, 1398, 1407, 1413, 1461, 1462, 1483, 1489, 1492, 1505, 1527, 1532, 1547, 1623, 1724, 2280, 3013, 3039, 3045, 3046, 3051, 3056, 3088, 3095, 3104, 3123, 3133, 3151, 3267, 3297, 3514, 3606, 3674
Zero-point energy: 775.5 kJ/mol
Entropy at 298.15 K (vibrations below 60 cm^-1 counted as 60): 572.6 J/(mol K)
Rotational constants (GHz): 0.525, 0.245, 0.192